**Computed bonds broken and formed (isolated molecules, 298.15 K, bond dissociation enthalpies in kcal/mol, ±0.8 kcal/mol)**

CS(=O)(=O)C1(F)CNC(Cl)(OC(=O)c2noc(C(F)F)n2)C1C#N + water (O) → O=C(O)c1noc(C(F)F)n1 + CS(=O)(=O)C1(F)CNC(O)(Cl)C1C#N
Broken: C-O in CS(=O)(=O)C1(F)CNC(Cl)(OC(=O)c2noc(C(F)F)n2)C1C#N 95.4, O-H in water (O) 118.6
Formed: C-O in O=C(O)c1noc(C(F)F)n1 109.7, O-H in CS(=O)(=O)C1(F)CNC(O)(Cl)C1C#N 106.7
ΔH = 214.0 - 216.4 = -2.4 kcal/mol